## Computed enthalpies of homolysis (gas phase, 298.15 K, machine-learned potential, ±0.5 kcal/mol)

### CSc1cc(N)cc(OC(C)=O)c1

| bond | radicals formed | enthalpy of homolysis (kcal/mol) |
| --- | --- | --- |
| C-S | methyl radical, [CH3] + CC(=O)Oc1cc(N)cc([S])c1 | 67.3 |
| C-S | C[S] + CC(=O)Oc1c[c]cc(N)c1 | 86.5 |
| C-N | CSc1c[c]cc(OC(C)=O)c1 + amino radical, [NH2] | 104.4 |
| C-O | CSc1c[c]cc(N)c1 + CC([O])=O | 99.5 |
| C-O | CSc1cc(N)cc([O])c1 + acetyl radical, C[C]=O | 74.8 |
| C-C | CSc1cc(N)cc(O[C]=O)c1 + methyl radical, [CH3] | 94.5 |
| C-H | [CH2]Sc1cc(N)cc(OC(C)=O)c1 + hydrogen atom, [H] | 93.8 |
| C-H | CSc1[c]c(N)cc(OC(C)=O)c1 + hydrogen atom, [H] | 113.4 |
| N-H | CSc1cc([NH])cc(OC(C)=O)c1 + hydrogen atom, [H] | 91.3 |
| C-H | CSc1cc(N)[c]c(OC(C)=O)c1 + hydrogen atom, [H] | 114.2 |
| C-H | [CH2]C(=O)Oc1cc(N)cc(SC)c1 + hydrogen atom, [H] | 98.5 |
| C-H | CSc1[c]c(OC(C)=O)cc(N)c1 + hydrogen atom, [H] | 113.0 |

### CSc1cc(NC(C)=O)cc(C(F)(F)F)c1

| bond | radicals formed | enthalpy of homolysis (kcal/mol) |
| --- | --- | --- |
| C-S | methyl radical, [CH3] + CC(=O)Nc1cc([S])cc(C(F)(F)F)c1 | 69.5 |
| C-S | C[S] + CC(=O)Nc1c[c]cc(C(F)(F)F)c1 | 87.6 |
| C-N | CSc1c[c]cc(C(F)(F)F)c1 + CC([NH])=O | 110.8 |
| C-N | CSc1cc([NH])cc(C(F)(F)F)c1 + acetyl radical, C[C]=O | 84.4 |
| C-C | CSc1cc(N[C]=O)cc(C(F)(F)F)c1 + methyl radical, [CH3] | 88.6 |
| C-C | CSc1c[c]cc(NC(C)=O)c1 + F[C](F)F | 110.5 |
| C-F | CSc1cc(NC(C)=O)cc([C](F)F)c1 + fluorine atom, [F] | 119.8 |
| C-H | [CH2]Sc1cc(NC(C)=O)cc(C(F)(F)F)c1 + hydrogen atom, [H] | 94.8 |
| C-H | CSc1[c]c(NC(C)=O)cc(C(F)(F)F)c1 + hydrogen atom, [H] | 112.1 |
| N-H | CSc1cc([N]C(C)=O)cc(C(F)(F)F)c1 + hydrogen atom, [H] | 97.7 |
| C-H | [CH2]C(=O)Nc1cc(SC)cc(C(F)(F)F)c1 + hydrogen atom, [H] | 97.9 |
| C-H | CSc1cc(NC(C)=O)[c]c(C(F)(F)F)c1 + hydrogen atom, [H] | 115.2 |
| C-H | CSc1[c]c(C(F)(F)F)cc(NC(C)=O)c1 + hydrogen atom, [H] | 115.1 |

### Cc1cc(Br)cc(C(N)=O)c1

| bond | radicals formed | enthalpy of homolysis (kcal/mol) |
| --- | --- | --- |
| C-C | methyl radical, [CH3] + NC(=O)c1c[c]cc(Br)c1 | 103.9 |
| C-Br | Cc1c[c]cc(C(N)=O)c1 + bromine atom, [Br] | 82.0 |
| C-C | Cc1c[c]cc(Br)c1 + N[C]=O | 100.2 |
| C-N | Cc1cc(Br)cc([C]=O)c1 + amino radical, [NH2] | 98.4 |
| C-H | [CH2]c1cc(Br)cc(C(N)=O)c1 + hydrogen atom, [H] | 90.2 |
| C-H | Cc1[c]c(Br)cc(C(N)=O)c1 + hydrogen atom, [H] | 114.0 |
| C-H | Cc1cc(Br)[c]c(C(N)=O)c1 + hydrogen atom, [H] | 112.4 |
| N-H | Cc1cc(Br)cc(C([NH])=O)c1 + hydrogen atom, [H] | 110.7 |
| C-H | Cc1[c]c(C(N)=O)cc(Br)c1 + hydrogen atom, [H] | 111.6 |

### Cc1cc(Br)cc(S(C)(=O)=O)c1

| bond | radicals formed | enthalpy of homolysis (kcal/mol) |
| --- | --- | --- |
| C-C | methyl radical, [CH3] + CS(=O)(=O)c1c[c]cc(Br)c1 | 104.4 |
| C-Br | Cc1c[c]cc(S(C)(=O)=O)c1 + bromine atom, [Br] | 81.6 |
| C-S | Cc1c[c]cc(Br)c1 + C[S](=O)=O | 82.2 |
| C-S | Cc1cc(Br)cc([S](=O)=O)c1 + methyl radical, [CH3] | 72.0 |
| C-H | [CH2]c1cc(Br)cc(S(C)(=O)=O)c1 + hydrogen atom, [H] | 90.3 |
| C-H | Cc1[c]c(Br)cc(S(C)(=O)=O)c1 + hydrogen atom, [H] | 114.1 |
| C-H | Cc1cc(Br)[c]c(S(C)(=O)=O)c1 + hydrogen atom, [H] | 116.0 |
| C-H | [CH2]S(=O)(=O)c1cc(C)cc(Br)c1 + hydrogen atom, [H] | 104.4 |
| C-H | Cc1[c]c(S(C)(=O)=O)cc(Br)c1 + hydrogen atom, [H] | 114.9 |

### Cc1cc(C)cc(S(C)(=O)=O)c1

| bond | radicals formed | enthalpy of homolysis (kcal/mol) |
| --- | --- | --- |
| C-C | methyl radical, [CH3] + Cc1c[c]cc(S(C)(=O)=O)c1 | 103.8 |
| C-S | Cc1c[c]cc(C)c1 + C[S](=O)=O | 83.4 |
| C-S | Cc1cc(C)cc([S](=O)=O)c1 + methyl radical, [CH3] | 71.5 |
| C-H | [CH2]c1cc(C)cc(S(C)(=O)=O)c1 + hydrogen atom, [H] | 89.9 |
| C-H | Cc1[c]c(C)cc(S(C)(=O)=O)c1 + hydrogen atom, [H] | 112.7 |
| C-H | Cc1[c]c(S(C)(=O)=O)cc(C)c1 + hydrogen atom, [H] | 114.5 |
| C-H | [CH2]S(=O)(=O)c1cc(C)cc(C)c1 + hydrogen atom, [H] | 104.2 |

### Cc1cc(CO)cc(C(F)(F)F)c1

| bond | radicals formed | enthalpy of homolysis (kcal/mol) |
| --- | --- | --- |
| C-C | methyl radical, [CH3] + OCc1c[c]cc(C(F)(F)F)c1 | 104.1 |
| C-C | Cc1c[c]cc(C(F)(F)F)c1 + [CH2]O | 99.4 |
| C-O | [CH2]c1cc(C)cc(C(F)(F)F)c1 + hydroxyl radical, [OH] | 81.1 |
| C-C | Cc1c[c]cc(CO)c1 + F[C](F)F | 110.4 |
| C-F | Cc1cc(CO)cc([C](F)F)c1 + fluorine atom, [F] | 119.2 |
| C-H | [CH2]c1cc(CO)cc(C(F)(F)F)c1 + hydrogen atom, [H] | 89.9 |
| C-H | Cc1[c]c(CO)cc(C(F)(F)F)c1 + hydrogen atom, [H] | 112.8 |
| C-H | Cc1cc([CH]O)cc(C(F)(F)F)c1 + hydrogen atom, [H] | 82.5 |
| O-H | Cc1cc(C[O])cc(C(F)(F)F)c1 + hydrogen atom, [H] | 104.9 |
| C-H | Cc1cc(CO)[c]c(C(F)(F)F)c1 + hydrogen atom, [H] | 114.5 |
| C-H | Cc1[c]c(C(F)(F)F)cc(CO)c1 + hydrogen atom, [H] | 114.2 |

### Cc1cc(F)cc(CO)c1

| bond | radicals formed | enthalpy of homolysis (kcal/mol) |
| --- | --- | --- |
| C-C | methyl radical, [CH3] + OCc1c[c]cc(F)c1 | 103.6 |
| C-F | Cc1c[c]cc(CO)c1 + fluorine atom, [F] | 126.5 |
| C-C | Cc1c[c]cc(F)c1 + [CH2]O | 99.2 |
| C-O | [CH2]c1cc(C)cc(F)c1 + hydroxyl radical, [OH] | 81.1 |
| C-H | [CH2]c1cc(F)cc(CO)c1 + hydrogen atom, [H] | 89.8 |
| C-H | Cc1[c]c(F)cc(CO)c1 + hydrogen atom, [H] | 115.3 |
| C-H | Cc1cc(F)[c]c(CO)c1 + hydrogen atom, [H] | 115.5 |
| C-H | Cc1cc(F)cc([CH]O)c1 + hydrogen atom, [H] | 82.8 |
| O-H | Cc1cc(F)cc(C[O])c1 + hydrogen atom, [H] | 104.9 |
| C-H | Cc1[c]c(CO)cc(F)c1 + hydrogen atom, [H] | 113.9 |

### Cc1cc(F)cc(S(C)(=O)=O)c1

| bond | radicals formed | enthalpy of homolysis (kcal/mol) |
| --- | --- | --- |
| C-C | methyl radical, [CH3] + CS(=O)(=O)c1c[c]cc(F)c1 | 104.5 |
| C-F | Cc1c[c]cc(S(C)(=O)=O)c1 + fluorine atom, [F] | 126.0 |
| C-S | Cc1c[c]cc(F)c1 + C[S](=O)=O | 82.4 |
| C-S | Cc1cc(F)cc([S](=O)=O)c1 + methyl radical, [CH3] | 72.0 |
| C-H | [CH2]c1cc(F)cc(S(C)(=O)=O)c1 + hydrogen atom, [H] | 90.2 |
| C-H | Cc1[c]c(F)cc(S(C)(=O)=O)c1 + hydrogen atom, [H] | 115.4 |
| C-H | Cc1cc(F)[c]c(S(C)(=O)=O)c1 + hydrogen atom, [H] | 117.3 |
| C-H | [CH2]S(=O)(=O)c1cc(C)cc(F)c1 + hydrogen atom, [H] | 104.3 |
| C-H | Cc1[c]c(S(C)(=O)=O)cc(F)c1 + hydrogen atom, [H] | 115.2 |